# Conformers, computed (isolated molecules, atoms numbered as in the SMILES, hydrogens last, from a machine-learned potential, ±0.004 eV)

## F[C@@H](COC(F)(F)F)OC(F)(F)F

| conformer | shape | relative energy (eV) |
| --- | --- | --- |
| 1 | F1-C2-C3-O4 -173°; C2-C3-O4-C5 -176°; C3-O4-C5-F6 -61°; F1-C2-O9-C10 91°; C2-O9-C10-F11 -57° | 0.000 |
| 2 | F1-C2-C3-O4 -170°; C2-C3-O4-C5 -170°; C3-O4-C5-F6 -57°; F1-C2-O9-C10 88°; C2-O9-C10-F11 -58° | 0.001 |
| 3 | F1-C2-C3-O4 -65°; C2-C3-O4-C5 -176°; C3-O4-C5-F6 -179°; F1-C2-O9-C10 92°; C2-O9-C10-F11 66° | 0.008 |
| 4 | F1-C2-C3-O4 -66°; C2-C3-O4-C5 167°; C3-O4-C5-F6 58°; F1-C2-O9-C10 89°; C2-O9-C10-F11 -176° | 0.008 |
| 5 | F1-C2-C3-O4 62°; C2-C3-O4-C5 178°; C3-O4-C5-F6 179°; F1-C2-O9-C10 88°; C2-O9-C10-F11 -56° | 0.068 |

## F[C@@H](COC(F)(F)F)Oc1ccccc1

| conformer | shape | relative energy (eV) |
| --- | --- | --- |
| 1 | F1-C2-C3-O4 -168°; C2-C3-O4-C5 -175°; C3-O4-C5-F6 -58°; F1-C2-O9-C10 82°; C2-O9-C10-C11 -21° | 0.000 |
| 2 | F1-C2-C3-O4 -66°; C2-C3-O4-C5 173°; C3-O4-C5-F6 -62°; F1-C2-O9-C10 78°; C2-O9-C10-C11 -20° | 0.004 |
| 3 | F1-C2-C3-O4 -175°; C2-C3-O4-C5 100°; C3-O4-C5-F6 -176°; F1-C2-O9-C10 82°; C2-O9-C10-C11 158° | 0.011 |
| 4 | F1-C2-C3-O4 -176°; C2-C3-O4-C5 103°; C3-O4-C5-F6 -177°; F1-C2-O9-C10 84°; C2-O9-C10-C11 153° | 0.012 |
| 5 | F1-C2-C3-O4 -61°; C2-C3-O4-C5 -100°; C3-O4-C5-F6 56°; F1-C2-O9-C10 80°; C2-O9-C10-C11 158° | 0.017 |

## F[C@@H](CS)C1CCC1

| conformer | shape | relative energy (eV) |
| --- | --- | --- |
| 1 | F1-C2-C3-S4 -63°; C2-C3-S4-H12 58°; F1-C2-C5-C6 -54° | 0.000 |
| 2 | F1-C2-C3-S4 -170°; C2-C3-S4-H12 -75°; F1-C2-C5-C6 50° | 0.010 |
| 3 | F1-C2-C3-S4 -172°; C2-C3-S4-H12 70°; F1-C2-C5-C6 -53° | 0.013 |
| 4 | F1-C2-C3-S4 63°; C2-C3-S4-H12 -60°; F1-C2-C5-C6 67° | 0.015 |
| 5 | F1-C2-C3-S4 63°; C2-C3-S4-H12 -60°; F1-C2-C5-C6 65° | 0.049 |

## F[C@@H](CS)c1ccco1

| conformer | shape | relative energy (eV) |
| --- | --- | --- |
| 1 | F1-C2-C3-S4 -173°; C2-C3-S4-H13 -65°; F1-C2-C5-C6 108° | 0.000 |
| 2 | F1-C2-C3-S4 -169°; C2-C3-S4-H13 -63°; F1-C2-C5-C6 -88° | 0.031 |
| 3 | F1-C2-C3-S4 -175°; C2-C3-S4-H13 73°; F1-C2-C5-C6 104° | 0.042 |
| 4 | F1-C2-C3-S4 -66°; C2-C3-S4-H13 60°; F1-C2-C5-C6 -11° | 0.045 |
| 5 | F1-C2-C3-S4 61°; C2-C3-S4-H13 65°; F1-C2-C5-C6 -10° | 0.090 |

## F[C@@H](CS)c1cccs1

| conformer | shape | relative energy (eV) |
| --- | --- | --- |
| 1 | F1-C2-C3-S4 -173°; C2-C3-S4-H13 -63°; F1-C2-C5-C6 118° | 0.000 |
| 2 | F1-C2-C3-S4 -63°; C2-C3-S4-H13 60°; F1-C2-C5-C6 118° | 0.020 |
| 3 | F1-C2-C3-S4 -173°; C2-C3-S4-H13 -64°; F1-C2-C5-C6 -67° | 0.036 |
| 4 | F1-C2-C3-S4 -174°; C2-C3-S4-H13 72°; F1-C2-C5-C6 112° | 0.060 |
| 5 | F1-C2-C3-S4 63°; C2-C3-S4-H13 67°; F1-C2-C5-C6 -20° | 0.090 |

## F[C@@H](C[SiH3])c1ccco1

| conformer | shape | relative energy (eV) |
| --- | --- | --- |
| 1 | F1-C2-C3-Si4 -179°; F1-C2-C5-C6 108° | 0.000 |
| 2 | F1-C2-C3-Si4 -51°; F1-C2-C5-C6 105° | 0.040 |
| 3 | F1-C2-C3-Si4 62°; F1-C2-C5-C6 1° | 0.066 |
| 4 | F1-C2-C3-Si4 -54°; F1-C2-C5-C6 -5° | 0.073 |
| 5 | F1-C2-C3-Si4 61°; F1-C2-C5-C6 111° | 0.078 |